## Geometry (calculated, gas phase, Å, at the energy minimum)

33
C12H17N3S
C 0.483 -0.765 -3.767
C -1.456 1.742 2.744
C -0.000 0.158 0.681
S -1.829 0.008 0.641
C 0.934 -2.470 -2.075
N 0.718 2.613 3.073
H 0.637 -3.442 -1.682
H 1.294 -0.377 -4.380
H 1.351 -2.745 -4.209
H 0.644 4.534 3.848
C 0.634 -1.068 0.036
H 0.254 1.042 0.093
N -2.041 2.849 3.170
C 0.604 -2.294 -3.559
N -1.260 3.861 3.570
H 1.507 0.244 -2.133
H -0.866 -1.512 -1.431
H 2.010 -2.358 -1.909
C 0.209 -1.305 -1.405
H 1.721 -0.930 0.061
H -0.193 0.683 -2.253
H -0.446 -0.521 -4.281
C -0.057 1.618 2.684
H -0.348 -2.777 -3.780
C 0.509 -0.143 -2.357
H 0.401 -1.946 0.644
H 0.253 -0.492 2.717
C -2.297 0.595 2.303
H -2.212 -0.229 3.011
H 1.608 0.457 2.087
H -3.338 0.901 2.245
C 0.052 3.695 3.511
C 0.522 0.372 2.103

Structure: c1nnc2c(n1)C[C@@H](CC1CCCC1)SC2